Bonds broken and formed, calculated (isolated molecules, 298.15 K, bond dissociation enthalpies in kJ/mol, ±2 kJ/mol):

C=CCCOC(=O)OCN(C)C + [H][H] → C=CCC + CN(C)COC(=O)O: ΔH -70 kJ/mol
  broken: C-O in C=CCCOC(=O)OCN(C)C 376, H-H in [H][H] 435
  formed: C-H in C=CCC 425, O-H in CN(C)COC(=O)O 456

C=CC(O)NC=CN(C)C + [H][H] → O + C=CCNC=CN(C)C: ΔH -52 kJ/mol
  broken: O-C in C=CC(O)NC=CN(C)C 334, H-H in [H][H] 435
  formed: O-H in O 496, C-H in C=CCNC=CN(C)C 325